Computed reaction enthalpies from bond strengths (gas phase, 298.15 K, bond dissociation enthalpies in kcal/mol, from a machine-learned potential, ±0.5 kcal/mol)

CC#CCC(N)N + C (methane) -> CC#CCC(C)N + N (ammonia); broken C-N in CC#CCC(N)N 83.9, C-H in C (methane) 104.7; formed C-C in CC#CCC(C)N 83.9, N-H in N (ammonia) 107.2; ΔH 188.6 - 191.1 = -2.5 kcal/mol